# Computed electron affinities of radicals (gas phase, 298.15 K, ±2 kJ/mol)

radical: anion | electron affinity (kJ/mol)
- [NH]c1ccc(C2=NCCO2)cc1: [NH-]c1ccc(C2=NCCO2)cc1 | 200